**Reaction enthalpies from bond strengths (calculated, isolated molecules, 298.15 K, bond dissociation enthalpies in kJ/mol, from a machine-learned potential, ±2 kJ/mol)**

NC1CCCCNC1 + Cl → NC1CCCC(Cl)NC1 + [H][H]
Broken: C-H in NC1CCCCNC1 378, Cl-H in Cl 431
Formed: C-Cl in NC1CCCC(Cl)NC1 336, H-H in [H][H] 435
ΔH = 809 - 771 = 38 kJ/mol